Dog cut from germanium, Ge51H62, heated, 1.5 ps at each temperature, calculated

temperature (K),bonds left from before heating,pieces,outcome
300,100%,1,holds its shape
700,100%,1,holds its shape
1100,100%,1,holds its shape
1600,100%,1,holds its shape
2200,98%,1,holds its shape